Relaxed molecules, calculated positions (Å). Atoms in no particular order

15
C5H8O2
H -0.18 0.70 -1.91
H -1.40 -1.62 0.59
O 2.27 0.66 -2.91
C 1.91 0.06 -1.93
C 0.24 -0.59 -0.28
C -1.09 -0.60 0.39
H -1.84 -0.14 -0.26
C 0.55 0.10 -1.38
H -0.30 -0.28 2.37
H -2.01 0.11 2.20
H 0.03 1.63 1.02
H 1.03 -1.17 0.20
O -0.79 1.54 1.52
C -1.04 0.17 1.71
H 2.62 -0.57 -1.36

SMILES: O=C/C=C/CCO

---

18
C5H10N2S
H 3.66 -2.80 -2.18
C -0.45 0.22 1.11
H 2.78 -3.27 -0.72
N -1.41 1.01 1.42
H 0.05 -0.29 1.94
C 1.11 -0.93 -0.35
S 1.81 -1.38 -1.87
N -3.18 2.55 0.82
H -2.81 3.22 1.48
C 0.08 -0.08 -0.21
H -3.84 1.99 1.33
H -0.36 0.39 -1.08
H -2.52 0.99 -0.36
C 3.16 -2.43 -1.29
H 3.87 -1.86 -0.70
C -2.10 1.71 0.34
H 1.55 -1.39 0.53
H -1.39 2.34 -0.20

SMILES: CS/C=C/C=N\CN

---

25
C11H14
H 0.32 2.45 -1.01
H 1.96 1.48 -2.62
C -1.07 1.11 -2.04
C 0.20 1.37 -1.19
C 0.33 -0.86 0.37
C -0.19 1.25 -3.31
H -0.17 2.28 -3.66
H 0.75 1.91 1.86
C 0.37 0.63 0.08
C 1.04 0.94 -2.42
H -1.47 -0.46 2.43
H -0.36 -0.30 3.78
H -0.40 0.59 -4.14
H -1.91 1.79 -1.91
H 1.55 -0.83 2.23
H -1.41 0.09 -1.91
C -0.52 -0.82 2.83
C -0.61 -2.26 3.07
H 1.12 -1.45 -0.10
C 0.61 0.97 1.36
H 1.24 -0.13 -2.39
C 0.60 -0.46 1.85
H -0.63 -1.36 0.21
C -0.66 -3.45 3.24
H -0.71 -4.50 3.39

SMILES: C#CC[C@@H]1C=C(C2CCC2)C1

---

34
C13H16O4S
O 4.72 1.41 -2.09
S -2.62 -2.78 0.73
C 1.63 -0.36 -1.51
C 2.88 -0.02 -1.97
H -5.60 1.09 2.43
H 4.78 3.49 -2.00
H -3.83 1.51 2.82
H -0.89 -1.52 -1.28
H -1.77 -1.98 2.77
H 3.27 2.95 -0.36
H -1.53 -3.74 2.52
H -3.31 -1.10 -0.70
H 6.31 2.62 -2.21
H 1.05 2.33 0.46
C 3.49 1.17 -1.57
H -0.47 -2.56 1.67
O -2.14 -3.65 -0.29
C 2.82 2.02 -0.69
C -0.40 0.18 -0.10
C -2.54 -1.08 0.07
H 1.19 -1.29 -1.82
C -1.19 -0.82 -0.51
O -2.84 -0.17 1.09
H -0.77 0.85 0.67
H 3.42 -0.67 -2.65
C 1.56 1.66 -0.23
C 5.36 2.61 -1.70
H -4.86 -0.56 0.77
O -3.93 -2.96 1.28
H 5.52 2.64 -0.62
C -4.55 0.94 2.25
C -1.47 -2.75 2.07
C -4.18 0.05 1.34
C 0.93 0.48 -0.62

SMILES: C=CO[C@@H](/C=C/c1ccc(OC)cc1)S(C)(=O)=O

---

34
C14H20
H 2.32 0.46 -1.63
H -0.37 -2.73 0.23
C 1.98 -0.33 -2.29
C 0.89 -2.55 -2.51
C -0.37 0.39 -0.85
C -1.79 3.47 2.66
H 0.31 1.11 -1.28
C -0.05 -0.91 -0.88
H -2.38 0.25 -0.10
C 2.17 -1.96 -0.44
H 1.35 0.11 -3.07
C -0.95 -1.96 -0.27
H 0.43 -3.40 -2.01
H 1.72 -2.78 0.12
H -2.69 3.30 0.72
H 0.21 -2.20 -3.28
H -0.74 3.39 4.53
C -0.45 1.13 2.02
H -2.01 1.74 -0.92
C -1.60 1.00 -0.23
H 2.45 -1.17 0.26
C -0.91 2.91 3.58
H 1.81 -2.90 -2.99
H 0.46 1.30 3.96
C 1.23 -1.42 -1.53
C -1.33 1.68 1.09
C -2.00 2.86 1.43
H -2.32 4.38 2.90
H 0.09 0.22 1.77
H 3.08 -2.35 -0.90
C -0.23 1.74 3.25
H 2.86 -0.76 -2.77
H -1.64 -1.54 0.46
H -1.54 -2.46 -1.04

SMILES: C/C(=C\Cc1ccccc1)C(C)(C)C

---

20
C5H8F2O3S2
C 0.48 -0.95 -0.64
H -1.45 1.99 2.23
F -2.28 -0.99 -1.40
H 1.90 0.15 1.23
H -0.62 0.41 2.22
C -0.08 -1.65 -1.85
O 1.30 2.38 2.78
F -1.98 -2.76 -2.64
C 1.79 1.05 0.63
S 0.72 2.20 1.49
H 2.74 1.58 0.55
H -1.23 1.12 0.69
H -1.59 -2.72 -0.69
S 1.23 0.61 -1.01
C -0.80 1.32 1.67
H 0.53 -2.53 -2.05
H -0.07 -1.01 -2.73
O 0.42 -1.43 0.47
C -1.50 -2.09 -1.57
O 0.50 3.32 0.62

SMILES: CS(=O)(=O)CSC(=O)CC(F)F